Reaction enthalpies from bond strengths, computed (gas phase, 298.15 K, bond dissociation enthalpies in kJ/mol, ±1.9 kJ/mol)

CN1CCOC(F)C1 + [H][H] -> C + FC1CNCCO1: ΔH -59 kJ/mol
  broken: C-N in CN1CCOC(F)C1 337, H-H in [H][H] 435
  formed: C-H in C 438, N-H in FC1CNCCO1 393